# Conformers (calculated, gas phase, atoms numbered as in the SMILES, hydrogens last, machine-learned potential, ±0.4 kJ/mol)

## COC(=O)[C@H]1CCCCS[C@@H]1CN1CCC1

| conformer | shape | energy above the lowest (kJ/mol) |
| --- | --- | --- |
| 1 | C1-O2-C3-O4 1°; O2-C3-C5-C6 80°; S10-C11-C12-N13 -68°; C11-C12-N13-C14 83° | 0.0 |
| 2 | C1-O2-C3-O4 8°; O2-C3-C5-C6 -69°; S10-C11-C12-N13 166°; C11-C12-N13-C14 176° | 3.0 |
| 3 | C1-O2-C3-O4 0°; O2-C3-C5-C6 -75°; S10-C11-C12-N13 73°; C11-C12-N13-C14 168° | 8.7 |
| 4 | C1-O2-C3-O4 0°; O2-C3-C5-C6 104°; S10-C11-C12-N13 65°; C11-C12-N13-C14 173° | 10.0 |

## COC(=O)[C@H]1CCCN(/C=N\O)C1

| conformer | shape | energy above the lowest (kJ/mol) |
| --- | --- | --- |
| 1 | C1-O2-C3-O4 0°; O2-C3-C5-C6 69°; C8-N9-C10-N11 -41°; C10-N11-O12-H25 -177° | 0.0 |
| 2 | C1-O2-C3-O4 -2°; O2-C3-C5-C6 -170°; C8-N9-C10-N11 41°; C10-N11-O12-H25 178° | 0.1 |
| 3 | C1-O2-C3-O4 0°; O2-C3-C5-C6 170°; C8-N9-C10-N11 -161°; C10-N11-O12-H25 179° | 0.1 |
| 4 | C1-O2-C3-O4 -1°; O2-C3-C5-C6 159°; C8-N9-C10-N11 -177°; C10-N11-O12-H25 177° | 1.1 |
| 5 | C1-O2-C3-O4 -1°; O2-C3-C5-C6 161°; C8-N9-C10-N11 -42°; C10-N11-O12-H25 -178° | 1.6 |